Conformers, computed (gas phase, atoms numbered as in the SMILES, hydrogens last, from a machine-learned potential, ±0.4 kJ/mol)

**CC(=O)[C@H]1CC[C@H](Cl)C[C@H]2O[C@@]2(C=O)N1**

conformer	shape	relative energy (kJ/mol)
1	C1-C2-C4-C5 51°; O11-C12-C13-O14 144°; hydrogen bond N15-H···O3 2.09 Å	0.0
2	C1-C2-C4-C5 47°; O11-C12-C13-O14 145°	6.1
3	C1-C2-C4-C5 163°; O11-C12-C13-O14 136°	10.4
4	C1-C2-C4-C5 -102°; O11-C12-C13-O14 136°	11.3
5	C1-C2-C4-C5 -115°; O11-C12-C13-O14 138°	12.1

**N#CC[C@H](C=O)Oc1ccccc1**

conformer	shape	relative energy (kJ/mol)
1	C2-C3-C4-C5 59°; C3-C4-C5-O6 76°; C3-C4-O7-C8 -172°; C4-O7-C8-C9 4°	0.0
2	C2-C3-C4-C5 -168°; C3-C4-C5-O6 28°; C3-C4-O7-C8 -130°; C4-O7-C8-C9 54°	2.4
3	C2-C3-C4-C5 65°; C3-C4-C5-O6 43°; C3-C4-O7-C8 -72°; C4-O7-C8-C9 -12°	2.5
4	C2-C3-C4-C5 -81°; C3-C4-C5-O6 11°; C3-C4-O7-C8 -80°; C4-O7-C8-C9 1°	3.0
5	C2-C3-C4-C5 -66°; C3-C4-C5-O6 99°; C3-C4-O7-C8 -171°; C4-O7-C8-C9 0°	4.6

**O=C(O)CC[C@]12CNCS[C@H]1C[C@@]2(CO)C(F)(F)F**

conformer	shape	relative energy (kJ/mol)
1	O1-C2-O3-H20 2°; O1-C2-C4-C5 43°; C2-C4-C5-C6 -150°; C4-C5-C6-C7 -57°; C12-C13-C14-O15 -177°; hydrogen bond O15-H···O1 1.97 Å	0.0
2	O1-C2-O3-H20 -4°; O1-C2-C4-C5 40°; C2-C4-C5-C6 69°; C4-C5-C6-C7 55°; C12-C13-C14-O15 -173°; C5 on C6 axial; C13 on C6 axial; C12 on C11 axial	3.9
3	O1-C2-O3-H20 0°; O1-C2-C4-C5 -98°; C2-C4-C5-C6 -177°; C4-C5-C6-C7 -62°; C12-C13-C14-O15 53°; C5 on C6 axial; C13 on C6 axial; C12 on C11 axial	4.0
4	O1-C2-O3-H20 5°; O1-C2-C4-C5 -133°; C2-C4-C5-C6 63°; C4-C5-C6-C7 47°; C12-C13-C14-O15 -45°; C5 on C6 axial; C13 on C6 axial; C12 on C11 axial; hydrogen bond N8-H···O1 2.26 Å	8.4
5	O1-C2-O3-H20 -1°; O1-C2-C4-C5 -7°; C2-C4-C5-C6 -178°; C4-C5-C6-C7 -59°; C12-C13-C14-O15 -43°; C5 on C6 axial; C13 on C6 equatorial; C12 on C11 axial	9.2

**O=C(O)CC[C@]12CNCS[C@@H]1C[C@]2(CO)C(F)(F)F**

conformer	shape	relative energy (kJ/mol)
1	O1-C2-O3-H20 0°; O1-C2-C4-C5 0°; C2-C4-C5-C6 -172°; C4-C5-C6-C7 -60°; C12-C13-C14-O15 163°; C5 on C6 axial; C13 on C6 equatorial; C12 on C11 equatorial	0.0
2	O1-C2-O3-H20 -1°; O1-C2-C4-C5 -139°; C2-C4-C5-C6 80°; C4-C5-C6-C7 -64°; C12-C13-C14-O15 36°; C5 on C6 axial; C13 on C6 equatorial; C12 on C11 equatorial	2.3

**O=C(O)CC[C@]12CNCS[C@@H]1C[C@@]2(CO)C(F)(F)F**

conformer	shape	relative energy (kJ/mol)
1	O1-C2-O3-H20 0°; O1-C2-C4-C5 7°; C2-C4-C5-C6 97°; C4-C5-C6-C7 -64°; C12-C13-C14-O15 -42°; C5 on C6 axial; C13 on C6 equatorial; C12 on C11 equatorial; hydrogen bond N8-H···O1 2.15 Å	0.0
2	O1-C2-O3-H20 -1°; O1-C2-C4-C5 -144°; C2-C4-C5-C6 81°; C4-C5-C6-C7 -65°; C12-C13-C14-O15 180°; C5 on C6 axial; C13 on C6 equatorial; C12 on C11 equatorial	7.0
3	O1-C2-O3-H20 1°; O1-C2-C4-C5 -107°; C2-C4-C5-C6 -167°; C4-C5-C6-C7 -58°; C12-C13-C14-O15 44°; C5 on C6 axial; C13 on C6 equatorial; C12 on C11 equatorial	11.6
4	O1-C2-O3-H20 0°; O1-C2-C4-C5 -121°; C2-C4-C5-C6 -179°; C4-C5-C6-C7 154°; C12-C13-C14-O15 -160°; C5 on C6 axial; C13 on C6 equatorial; C12 on C11 equatorial	12.8
5	O1-C2-O3-H20 0°; O1-C2-C4-C5 -66°; C2-C4-C5-C6 -66°; C4-C5-C6-C7 -43°; C12-C13-C14-O15 -42°; C5 on C6 axial; C13 on C6 equatorial; C12 on C11 equatorial; hydrogen bond O15-H···O1 1.96 Å	13.8

**CS(=O)(=O)C[C@H](Br)c1ccc(F)cc1**

conformer	shape	relative energy (kJ/mol)
1	C1-S2-C5-C6 -83°; S2-C5-C6-Br7 -170°; C5-C6-C8-C9 63°	0.0
2	C1-S2-C5-C6 82°; S2-C5-C6-Br7 -80°; C5-C6-C8-C9 48°	6.9
3	C1-S2-C5-C6 162°; S2-C5-C6-Br7 -172°; C5-C6-C8-C9 -116°	8.2